Conformers (computed, gas phase, atoms numbered as in the SMILES, hydrogens last, ±0.004 eV)

CC(=O)N[C@@H](Oc1nsnc1SCN)n1nccn1:

conformer: shape, relative energy (eV)
1: C1-C2-N4-C5 172°; C2-N4-C5-O6 118°; N4-C5-O6-C7 61°; C5-O6-C7-N8 -7°; N10-C11-S12-C13 0°, 0.000
2: C1-C2-N4-C5 178°; C2-N4-C5-O6 113°; N4-C5-O6-C7 62°; C5-O6-C7-N8 -8°; N10-C11-S12-C13 0°, 0.001
3: C1-C2-N4-C5 -168°; C2-N4-C5-O6 69°; N4-C5-O6-C7 -148°; C5-O6-C7-N8 -20°; N10-C11-S12-C13 142°, 0.037
4: C1-C2-N4-C5 174°; C2-N4-C5-O6 136°; N4-C5-O6-C7 -77°; C5-O6-C7-N8 -2°; N10-C11-S12-C13 -1°, 0.104
5: C1-C2-N4-C5 -171°; C2-N4-C5-O6 74°; N4-C5-O6-C7 -97°; C5-O6-C7-N8 -60°; N10-C11-S12-C13 30°, 0.109

CC(=O)/C=C(/O)C(C)C:

1: C1-C2-C4-C5 179°; C4-C5-O6-H14 -1°; C4-C5-C7-C8 116°, 0.000
2: C1-C2-C4-C5 -178°; C4-C5-O6-H14 0°; C4-C5-C7-C8 64°, 0.099
3: C1-C2-C4-C5 4°; C4-C5-O6-H14 2°; C4-C5-C7-C8 128°, 0.104
4: C1-C2-C4-C5 4°; C4-C5-O6-H14 -174°; C4-C5-C7-C8 -106°, 0.211

CO[C@@H](O)[C@@H](O)CCF:

1: C1-O2-C3-O4 63°; O2-C3-O4-H14 78°; O2-C3-C5-O6 -65°; C3-C5-O6-H16 59°; C3-C5-C7-C8 173°; hydrogen bond O4-H···O6 2.25 Å, 0.000
2: C1-O2-C3-O4 62°; O2-C3-O4-H14 80°; O2-C3-C5-O6 -70°; C3-C5-O6-H16 66°; C3-C5-C7-C8 54°; hydrogen bond O4-H···O6 2.16 Å, 0.036
3: C1-O2-C3-O4 67°; O2-C3-O4-H14 56°; O2-C3-C5-O6 -175°; C3-C5-O6-H16 32°; C3-C5-C7-C8 -74°; hydrogen bond O6-H···O4 2.17 Å, 0.048
4: C1-O2-C3-O4 68°; O2-C3-O4-H14 -155°; O2-C3-C5-O6 64°; C3-C5-O6-H16 -50°; C3-C5-C7-C8 -54°, 0.063
5: C1-O2-C3-O4 62°; O2-C3-O4-H14 78°; O2-C3-C5-O6 -76°; C3-C5-O6-H16 169°; C3-C5-C7-C8 168°; hydrogen bond O4-H···O6 2.09 Å, 0.076

CO[C@@H](O)[C@H](O)CCF:

1: C1-O2-C3-O4 63°; O2-C3-O4-H14 75°; O2-C3-C5-O6 -65°; C3-C5-O6-H16 64°; C3-C5-C7-C8 -175°; hydrogen bond O4-H···O6 2.27 Å, 0.000
2: C1-O2-C3-O4 77°; O2-C3-O4-H14 49°; O2-C3-C5-O6 -176°; C3-C5-O6-H16 41°; C3-C5-C7-C8 61°; hydrogen bond O6-H···O4 2.22 Å, 0.083

O=C(CF)SC[C@@H]1CO1:

1: O1-C2-C3-F4 -179°; O1-C2-S5-C6 1°; C2-S5-C6-C7 87°; S5-C6-C7-C8 -101°, 0.000
2: O1-C2-C3-F4 -180°; O1-C2-S5-C6 0°; C2-S5-C6-C7 -80°; S5-C6-C7-C8 -89°, 0.011
3: O1-C2-C3-F4 179°; O1-C2-S5-C6 0°; C2-S5-C6-C7 80°; S5-C6-C7-C8 143°, 0.012
4: O1-C2-C3-F4 0°; O1-C2-S5-C6 2°; C2-S5-C6-C7 87°; S5-C6-C7-C8 -99°, 0.088
5: O1-C2-C3-F4 5°; O1-C2-S5-C6 2°; C2-S5-C6-C7 80°; S5-C6-C7-C8 143°, 0.097